## Proton affinities (computed, isolated molecules, 298.15 K, ±0.02 eV)

### COOC(=O)CC#N

{"ion_formed": "COOC(=O)CC#[NH+]", "atom": "N", "proton_affinity_ev": 8.058}
{"ion_formed": "COOC(=[OH+])CC#N", "atom": "O", "proton_affinity_ev": 7.980}
{"ion_formed": "C[OH+]OC(=O)CC#N", "atom": "O", "proton_affinity_ev": 7.504}
{"ion_formed": "CO[OH+]C(=O)CC#N", "atom": "O", "proton_affinity_ev": 7.053}

### COOC(=O)CC(C)C

{"ion_formed": "COOC(=[OH+])CC(C)C", "atom": "O", "proton_affinity_ev": 8.732}

### COOC(=O)CC(F)F

{"ion_formed": "COOC(=[OH+])CC(F)F", "atom": "O", "proton_affinity_ev": 8.312}